Calculated enthalpies of homolysis of CC=NOC(=O)C[Si](C)(C)C (isolated molecules, 298.15 K, from a machine-learned potential, ±0.02 eV):

| bond | radicals formed | enthalpy of homolysis (eV) |
| --- | --- | --- |
| N-O | CC=[N] + C[Si](C)(C)CC([O])=O | 2.157 |
| C-O | CC=N[O] + C[Si](C)(C)C[C]=O | 3.170 |
| C-H | [CH2]C=NOC(=O)C[Si](C)(C)C + [H] | 3.862 |
| C-Si | [CH2]C(=O)ON=CC + C[Si](C)C | 3.930 |
| C-C | CC=NO[C]=O + [CH2][Si](C)(C)C | 3.998 |
| C-Si | CC=NOC(=O)C[Si](C)C + [CH3] | 4.029 |
| C-H | CC=NOC(=O)[CH][Si](C)(C)C + [H] | 4.189 |
| C-C | [CH3] + [CH]=NOC(=O)C[Si](C)(C)C | 4.244 |
| C-H | [CH2][Si](C)(C)CC(=O)ON=CC + [H] | 4.402 |
| C-H | C[C]=NOC(=O)C[Si](C)(C)C + [H] | 4.479 |